Computed positions (Å) and forces (eV/Å, ±0.009), one bond to hydrogen stretched or pressed. Atoms in the order of the SMILES, hydrogens last

molecule                             bond     relaxed length (Å)  length (Å)  force on H, away from its neighbour (eV/Å)  energy above the relaxed shape (eV)
CC(C)CCCc1ccc([N+](=O)[O-])cc1       C6–H28   1.092               1.311       -3.845                                      0.519
C[C@H]1C=C[C@H](CO)C=C1              C6–H18   1.090               1.002       3.736                                       0.150
COP(=O)(OC)OCCCC(C)=O                C9–H23   1.090               1.003       3.710                                       0.149
CC(=O)C[C@@H](N)CN                   C1–H10   1.085               1.195       -2.724                                      0.164
O=C1[C@@H](CF)CC[C@@H]1c1ccc(F)cc1   C3–H16   1.095               1.206       -2.555                                      0.157
O=C1OC[C@@H](B(O)O)[C@@H]1[C@H]1CO1  C10–H19  1.083               0.996       3.861                                       0.154

CC(C)CCCc1ccc([N+](=O)[O-])cc1

atom  x (Å)   y (Å)   z (Å)   Fx (eV/Å)  Fy (eV/Å)  Fz (eV/Å)
C1    -1.323  0.140   -3.012  -0.008     -0.004     0.010
C2    -2.031  -0.728  -1.977  0.029      -0.014     -0.030
C3    -3.392  -0.135  -1.636  0.009      0.015      0.017
C4    -1.196  -0.897  -0.708  -0.021     -0.007     0.070
C5    0.127   -1.619  -0.920  0.193      -0.117     -0.072
C6    0.874   -1.895  0.388   2.661      -1.729     -0.651
C7    1.280   -0.633  1.097   0.165      -0.117     -0.070
C8    0.591   -0.185  2.224   -0.016     -0.058     -0.008
C9    0.942   1.002   2.855   -0.008     0.000      -0.014
C10   1.996   1.736   2.340   0.008      0.002      -0.008
N11   2.373   2.993   2.995   -0.034     0.015      0.044
O12   3.303   3.626   2.517   0.003      -0.004     0.002
O13   1.731   3.334   3.978   0.028      -0.008     -0.032
C14   2.708   1.323   1.223   -0.043     -0.043     -0.020
C15   2.340   0.135   0.609   -0.006     0.061      0.014
H16   -1.948  0.273   -3.895  0.001      0.004      -0.001
H17   -1.115  1.129   -2.597  0.002      -0.006     -0.001
H18   -0.379  -0.295  -3.337  -0.003     0.002      -0.002
H19   -2.188  -1.721  -2.411  0.001      0.010      0.008
H20   -4.015  -0.041  -2.524  0.001      0.003      -0.006
H21   -3.923  -0.753  -0.912  -0.005     -0.003     0.007
H22   -3.274  0.862   -1.204  -0.002     -0.014     -0.005
H23   -1.786  -1.455  0.027   -0.001     0.006      -0.003
H24   -1.014  0.090   -0.272  -0.005     0.013      0.002
H25   -0.057  -2.571  -1.425  -0.001     0.018      0.002
H26   0.774   -1.034  -1.578  -0.007     -0.007     0.003
H27   0.240   -2.493  1.047   0.161      -0.107     -0.038
H28   1.944   -2.608  0.133   -3.144     2.075      0.773
H29   -0.230  -0.772  2.613   0.008      0.010      0.004
H30   0.416   1.359   3.726   0.001      0.003      0.006
H31   3.526   1.923   0.859   0.021      0.015      -0.008
H32   2.885   -0.204  -0.262  0.013      -0.012     0.007

C[C@H]1C=C[C@H](CO)C=C1

atom  x (Å)   y (Å)   z (Å)   Fx (eV/Å)  Fy (eV/Å)  Fz (eV/Å)
C1    -2.455  0.153   1.394   0.007      -0.018     0.018
C2    -1.357  -0.523  0.563   -0.006     0.014      -0.018
C3    -1.176  0.195   -0.741  0.014      -0.008     0.031
C4    -0.031  0.755   -1.134  0.000      0.010      0.017
C5    1.249   0.672   -0.357  -0.040     0.015      -0.044
C6    2.339   0.022   -1.218  -3.028     0.180      -1.810
O7    2.033   -1.310  -1.572  -0.082     -0.070     -0.034
C8    1.073   -0.058  0.939   -0.024     -0.008     -0.005
C9    -0.077  -0.601  1.337   0.043      0.008      0.008
H10   -2.624  -0.389  2.325   0.007      0.008      -0.015
H11   -2.162  1.173   1.638   -0.007     0.007      0.004
H12   -3.394  0.186   0.843   -0.009     -0.003     -0.005
H13   -1.695  -1.543  0.350   -0.001     -0.010     -0.001
H14   -2.056  0.289   -1.367  -0.023     0.003      -0.021
H15   0.006   1.287   -2.079  0.004      -0.002     -0.003
H16   1.604   1.690   -0.151  -0.003     0.005      0.003
H17   2.500   0.636   -2.111  -0.069     0.016      -0.042
H18   3.200   -0.014  -0.707  3.207      -0.144     1.912
H19   1.112   -1.335  -1.846  0.018      -0.003     -0.005
H20   1.954   -0.158  1.561   0.002      -0.004     0.011
H21   -0.116  -1.123  2.287   -0.007     0.003      -0.001

COP(=O)(OC)OCCCC(C)=O

atom  x (Å)   y (Å)   z (Å)   Fx (eV/Å)  Fy (eV/Å)  Fz (eV/Å)
C1    1.881   -2.755  2.172   0.007      0.019      -0.012
O2    1.566   -1.413  1.771   0.013      -0.014     0.011
P3    0.125   -1.126  1.216   -0.040     -0.015     0.036
O4    -0.967  -1.778  1.931   0.027      0.022      -0.015
O5    0.064   0.450   1.197   0.011      -0.026     -0.017
C6    -0.455  1.124   2.353   -0.027     -0.001     0.003
O7    0.273   -1.471  -0.307  -0.028     -0.003     -0.001
C8    -0.896  -1.315  -1.150  0.102      -0.023     0.034
C9    -0.484  -0.600  -2.417  2.854      -0.404     1.974
C10   0.151   0.755   -2.151  0.059      -0.016     0.040
C11   -0.790  1.771   -1.543  0.016      0.003      0.010
C12   -0.153  3.034   -1.028  0.002      -0.007     0.005
O13   -1.987  1.586   -1.484  -0.009     -0.012     -0.009
H14   2.819   -2.702  2.712   -0.008     0.001      -0.003
H15   1.996   -3.386  1.293   0.002      -0.002     -0.005
H16   1.095   -3.148  2.811   -0.004     -0.001     0.007
H17   -1.368  0.638   2.688   0.015      0.005      0.004
H18   -0.661  2.144   2.048   0.000      0.009      -0.002
H19   0.287   1.116   3.149   0.003      0.000      0.007
H20   -1.278  -2.311  -1.361  -0.001     0.004      0.000
H21   -1.661  -0.752  -0.619  -0.009     0.009      0.004
H22   0.222   -1.226  -2.965  0.040      0.006      0.047
H23   -1.304  -0.490  -2.984  -3.025     0.419      -2.107
H24   1.019   0.654   -1.498  0.002      0.021      -0.004
H25   0.523   1.189   -3.084  0.003      0.001      -0.001
H26   0.461   3.490   -1.804  0.008      0.007      -0.006
H27   0.509   2.783   -0.198  -0.009     -0.002     -0.005
H28   -0.917  3.732   -0.700  -0.003     0.000      0.003

CC(=O)C[C@@H](N)CN

atom  x (Å)   y (Å)   z (Å)   Fx (eV/Å)  Fy (eV/Å)  Fz (eV/Å)
C1    -2.429  -0.782  1.697   -1.503     1.175      1.518
C2    -1.349  0.150   1.214   -0.091     0.135      0.113
O3    -1.290  1.303   1.592   0.026      -0.029     -0.027
C4    -0.353  -0.427  0.238   -0.004     -0.032     -0.031
C5    0.706   0.558   -0.218  -0.041     0.028      0.012
N6    1.577   0.884   0.906   0.034      -0.002     -0.016
C7    1.552   -0.039  -1.332  0.032      -0.026     0.027
N8    0.741   -0.272  -2.523  0.001      -0.024     -0.041
H9    -2.984  -1.182  0.849   -0.067     0.037      0.038
H10   -3.169  -0.203  2.435   1.686      -1.320     -1.683
H11   -1.979  -1.629  2.216   -0.046     0.040      0.053
H12   -0.898  -0.814  -0.626  0.000      0.003      -0.008
H13   0.131   -1.285  0.714   0.008      -0.013     0.012
H14   0.191   1.443   -0.618  0.011      -0.012     0.000
H15   1.042   1.399   1.594   -0.009     0.006      0.005
H16   2.322   1.498   0.599   -0.012     -0.004     0.012
H17   2.406   0.626   -1.509  0.003      -0.001     -0.005
H18   1.956   -0.994  -0.992  -0.008     0.018      -0.011
H19   0.491   0.609   -2.954  -0.001     0.002      -0.001
H20   1.265   -0.793  -3.214  -0.019     0.018      0.032

O=C1[C@@H](CF)CC[C@@H]1c1ccc(F)cc1

atom  x (Å)   y (Å)   z (Å)   Fx (eV/Å)  Fy (eV/Å)  Fz (eV/Å)
O1    -1.979  -0.922  0.152   -0.022     0.005      0.028
C2    -1.262  -0.211  -0.503  0.036      -0.087     -0.084
C3    -1.464  0.091   -1.989  0.488      -1.917     -1.088
C4    -2.898  0.448   -2.290  -0.011     -0.121     -0.073
F5    -3.221  1.631   -1.633  0.028      0.004      0.017
C6    -0.416  1.154   -2.310  0.048      -0.081     -0.045
C7    0.713   0.860   -1.318  -0.007     -0.007     0.001
C8    -0.024  0.545   -0.015  0.007      0.026      0.008
C9    0.738   -0.128  1.093   -0.012     0.003      -0.025
C10   0.088   -0.431  2.293   0.013      0.010      0.012
C11   0.765   -1.047  3.337   0.043      -0.008     -0.019
C12   2.103   -1.357  3.168   -0.050     0.006      0.002
F13   2.764   -1.951  4.176   0.009      -0.005     0.006
C14   2.781   -1.071  2.000   -0.032     0.013      -0.009
C15   2.086   -0.452  0.964   0.026      -0.016     0.017
H16   -1.212  -0.935  -2.570  -0.550     2.162      1.245
H17   -3.055  0.614   -3.355  -0.001     -0.002     0.004
H18   -3.570  -0.326  -1.925  0.014      0.017      -0.007
H19   -0.086  1.121   -3.346  -0.001     0.011      0.005
H20   -0.832  2.144   -2.116  -0.019     -0.009     0.006
H21   1.267   -0.022  -1.649  0.001      0.007      -0.004
H22   1.419   1.682   -1.216  -0.008     0.004      -0.002
H23   -0.437  1.491   0.364   0.001      -0.005     -0.002
H24   -0.958  -0.190  2.408   -0.011     -0.002     -0.003
H25   0.272   -1.286  4.267   -0.008     -0.004     0.014
H26   3.826   -1.324  1.909   0.024      -0.003     -0.001
H27   2.618   -0.220  0.053   -0.004     0.001      -0.003

O=C1OC[C@@H](B(O)O)[C@@H]1[C@H]1CO1

atom  x (Å)   y (Å)   z (Å)   Fx (eV/Å)  Fy (eV/Å)  Fz (eV/Å)
O1    2.602   1.844   -0.028  -0.002     -0.005     -0.002
C2    1.472   1.555   0.242   -0.006     -0.020     -0.016
O3    0.792   2.106   1.265   0.002      0.003      0.009
C4    -0.549  1.569   1.311   0.000      0.014      -0.054
C5    -0.478  0.228   0.587   -0.025     0.016      0.003
B6    -1.869  -0.333  0.073   -0.004     0.025      0.017
O7    -1.975  -1.285  -0.880  -0.032     0.000      0.006
O8    -2.995  0.181   0.646   -0.019     -0.023     -0.020
C9    0.581   0.543   -0.471  -0.043     0.017      0.077
C10   1.401   -0.569  -1.055  -2.700     -1.104     2.292
C11   1.550   -1.886  -0.443  -0.050     -0.009     0.021
O12   0.674   -1.699  -1.571  -0.023     -0.063     -0.011
H13   -0.836  1.493   2.353   -0.002     -0.009     0.036
H14   -1.214  2.270   0.807   0.004      -0.008     0.008
H15   -0.051  -0.495  1.291   0.003      -0.003     -0.002
H16   -1.112  -1.565  -1.224  0.032      -0.013     -0.016
H17   -3.790  -0.223  0.289   0.029      0.011      0.013
H18   0.121   1.086   -1.305  0.000      -0.005     -0.004
H19   2.133   -0.261  -1.656  2.831      1.172      -2.349
H20   1.045   -2.119  0.484   0.003      0.005      -0.009
H21   2.434   -2.467  -0.661  0.004      -0.002     0.000